Computed vibrations (isolated molecules, harmonic):

COCC(=O)/C=C\[C@H](O)Cl, C6H9ClO3

Vibrational wavenumbers, cm⁻¹: 21, 36, 63, 102, 134, 203, 230, 251, 293, 358, 364, 400, 498, 576, 601, 661, 742, 780, 810, 897, 932, 1022, 1024, 1030, 1153, 1182, 1189, 1219, 1244, 1250, 1266, 1291, 1389, 1401, 1453, 1476, 1495, 1502, 1518, 1526, 1660, 1730, 2992, 3006, 3034, 3067, 3129, 3153, 3166, 3218, 3482
Zero-point energy: 4.043 eV
Entropy at 298.15 K (vibrations below 60 cm^-1 counted as 60): 441.1 J/(mol K)
Rotational constants (GHz): 2.722, 0.472, 0.450

COCC(=O)/C=C/C(O)O, C6H10O4

Vibrational wavenumbers, cm⁻¹: 28, 45, 91, 111, 126, 157, 186, 261, 269, 333, 377, 390, 462, 494, 535, 567, 623, 692, 851, 900, 944, 967, 1025, 1028, 1068, 1134, 1151, 1185, 1188, 1230, 1233, 1282, 1306, 1310, 1341, 1371, 1421, 1468, 1470, 1488, 1504, 1513, 1692, 1754, 3002, 3028, 3049, 3062, 3091, 3150, 3180, 3219, 3806, 3842
Zero-point energy: 4.401 eV
Entropy at 298.15 K (vibrations below 60 cm^-1 counted as 60): 443.3 J/(mol K)
Rotational constants (GHz): 2.295, 0.646, 0.544

COCC(=O)/C=C\[C@H](O)P(C)C, C8H15O3P

Vibrational wavenumbers, cm⁻¹: 24, 43, 59, 83, 103, 147, 172, 188, 205, 215, 221, 230, 259, 271, 334, 375, 394, 416, 520, 565, 589, 680, 694, 703, 723, 736, 791, 834, 878, 902, 910, 932, 965, 972, 1019, 1034, 1132, 1145, 1186, 1188, 1212, 1232, 1268, 1310, 1311, 1323, 1340, 1372, 1450, 1462, 1468, 1470, 1478, 1481, 1484, 1488, 1505, 1513, 1645, 1725, 3004, 3027, 3027, 3033, 3035, 3066, 3088, 3124, 3126, 3128, 3132, 3147, 3151, 3188, 3572
Zero-point energy: 6.089 eV
Entropy at 298.15 K (vibrations below 60 cm^-1 counted as 60): 508.1 J/(mol K)
Rotational constants (GHz): 1.933, 0.372, 0.362

COCC(=O)/C=C/[C@H](O)c1ccc(C#N)cc1, C13H13NO3

Vibrational wavenumbers, cm⁻¹: 13, 22, 33, 48, 89, 97, 121, 133, 159, 189, 191, 240, 249, 266, 301, 321, 351, 394, 406, 474, 505, 518, 547, 550, 578, 634, 645, 672, 741, 748, 825, 853, 858, 896, 904, 962, 969, 980, 995, 1020, 1027, 1040, 1120, 1133, 1148, 1184, 1188, 1195, 1215, 1221, 1229, 1232, 1285, 1306, 1312, 1326, 1342, 1368, 1372, 1411, 1443, 1470, 1487, 1504, 1513, 1544, 1615, 1658, 1686, 1753, 2282, 2995, 2999, 3027, 3059, 3091, 3147, 3167, 3181, 3193, 3211, 3212, 3218, 3839
Zero-point energy: 6.413 eV
Entropy at 298.15 K (vibrations below 60 cm^-1 counted as 60): 553.3 J/(mol K)
Rotational constants (GHz): 0.864, 0.196, 0.184

COCC(=O)/C=C\[C@H](O)c1ccc(C#N)cc1, C13H13NO3

Vibrational wavenumbers, cm⁻¹: 19, 27, 37, 58, 70, 107, 111, 132, 162, 168, 230, 231, 263, 295, 330, 373, 398, 406, 463, 482, 494, 529, 555, 568, 608, 634, 653, 685, 725, 764, 778, 824, 855, 869, 898, 977, 998, 1008, 1020, 1025, 1039, 1043, 1106, 1134, 1155, 1189, 1195, 1218, 1220, 1231, 1238, 1244, 1250, 1262, 1316, 1330, 1346, 1397, 1427, 1438, 1452, 1476, 1495, 1502, 1518, 1549, 1613, 1652, 1663, 1726, 2280, 2991, 3003, 3005, 3031, 3066, 3152, 3160, 3173, 3204, 3209, 3218, 3229, 3731
Zero-point energy: 6.429 eV
Entropy at 298.15 K (vibrations below 60 cm^-1 counted as 60): 549.4 J/(mol K)
Rotational constants (GHz): 1.478, 0.159, 0.147

COCC(=O)/C=C/[C@H](O)c1cccs1, C10H12O3S

Vibrational wavenumbers, cm⁻¹: 22, 26, 36, 56, 111, 138, 144, 155, 184, 217, 232, 286, 299, 341, 365, 413, 494, 511, 539, 594, 623, 644, 689, 698, 718, 765, 840, 850, 870, 885, 918, 963, 976, 1019, 1030, 1060, 1100, 1130, 1152, 1186, 1188, 1216, 1228, 1245, 1282, 1296, 1320, 1333, 1340, 1377, 1396, 1412, 1476, 1478, 1490, 1502, 1511, 1576, 1691, 1728, 2991, 3003, 3028, 3065, 3093, 3147, 3193, 3204, 3207, 3225, 3253, 3839
Zero-point energy: 5.555 eV
Entropy at 298.15 K (vibrations below 60 cm^-1 counted as 60): 510.3 J/(mol K)
Rotational constants (GHz): 1.027, 0.364, 0.311